Conformers, calculated (isolated molecules, atoms numbered as in the SMILES, hydrogens last, machine-learned potential, ±0.004 eV):

**C=C/C(CCOC)=N\C**

conformer	shape	relative energy (eV)
1	C1-C2-C3-C4 0°; C2-C3-C4-C5 180°; C3-C4-C5-O6 180°; C4-C5-O6-C7 180°	0.000
2	C1-C2-C3-C4 -15°; C2-C3-C4-C5 99°; C3-C4-C5-O6 -68°; C4-C5-O6-C7 178°	0.028
3	C1-C2-C3-C4 -16°; C2-C3-C4-C5 -69°; C3-C4-C5-O6 -49°; C4-C5-O6-C7 -65°	0.057
4	C1-C2-C3-C4 -2°; C2-C3-C4-C5 -82°; C3-C4-C5-O6 174°; C4-C5-O6-C7 71°	0.074
5	C1-C2-C3-C4 -2°; C2-C3-C4-C5 -82°; C3-C4-C5-O6 180°; C4-C5-O6-C7 -76°	0.094

**CCON[C@H]1CCC[C@H]1O[C@@]1(S)CCc2cc[nH]c2C1**

conformer	shape	relative energy (eV)
1	C1-C2-O3-N4 178°; C2-O3-N4-C5 -132°; O3-N4-C5-C6 81°; C8-C9-O10-C11 -142°; C9-O10-C11-S12 63°	0.000
2	C1-C2-O3-N4 69°; C2-O3-N4-C5 -125°; O3-N4-C5-C6 -179°; C8-C9-O10-C11 -108°; C9-O10-C11-S12 63°	0.015
3	C1-C2-O3-N4 178°; C2-O3-N4-C5 132°; O3-N4-C5-C6 161°; C8-C9-O10-C11 -146°; C9-O10-C11-S12 67°	0.025
4	C1-C2-O3-N4 -179°; C2-O3-N4-C5 119°; O3-N4-C5-C6 60°; C8-C9-O10-C11 -105°; C9-O10-C11-S12 -60°	0.043
5	C1-C2-O3-N4 -70°; C2-O3-N4-C5 128°; O3-N4-C5-C6 59°; C8-C9-O10-C11 -113°; C9-O10-C11-S12 62°	0.049

**CCON[C@H]1CCC[C@@H]1O[C@]1(S)CCc2cc[nH]c2C1**

conformer	shape	relative energy (eV)
1	C1-C2-O3-N4 -177°; C2-O3-N4-C5 131°; O3-N4-C5-C6 174°; C8-C9-O10-C11 135°; C9-O10-C11-S12 -66°	0.000
2	C1-C2-O3-N4 70°; C2-O3-N4-C5 132°; O3-N4-C5-C6 172°; C8-C9-O10-C11 138°; C9-O10-C11-S12 -66°	0.014
3	C1-C2-O3-N4 -178°; C2-O3-N4-C5 113°; O3-N4-C5-C6 60°; C8-C9-O10-C11 144°; C9-O10-C11-S12 -63°	0.041
4	C1-C2-O3-N4 -177°; C2-O3-N4-C5 118°; O3-N4-C5-C6 61°; C8-C9-O10-C11 144°; C9-O10-C11-S12 -63°	0.041
5	C1-C2-O3-N4 -73°; C2-O3-N4-C5 148°; O3-N4-C5-C6 171°; C8-C9-O10-C11 137°; C9-O10-C11-S12 61°	0.065

**C[Si](C)(C)/C=N/C(=O)CB(O)O**

conformer	shape	relative energy (eV)
1	C1-Si2-C5-N6 -117°; C5-N6-C7-O8 44°; N6-C7-C9-B10 -55°; C7-C9-B10-O11 -148°; C9-B10-O11-H25 -178°; hydrogen bond O12-H···N6 1.95 Å	0.000
2	C1-Si2-C5-N6 134°; C5-N6-C7-O8 70°; N6-C7-C9-B10 -146°; C7-C9-B10-O11 162°; C9-B10-O11-H25 178°; hydrogen bond O12-H···O8 1.91 Å	0.025
3	C1-Si2-C5-N6 124°; C5-N6-C7-O8 42°; N6-C7-C9-B10 -56°; C7-C9-B10-O11 36°; C9-B10-O11-H25 -3°; hydrogen bond O11-H···N6 1.96 Å	0.106
4	C1-Si2-C5-N6 113°; C5-N6-C7-O8 -52°; N6-C7-C9-B10 65°; C7-C9-B10-O11 -133°; C9-B10-O11-H25 -179°	0.339

**C#CSc1nc(N(N)[C@H](C)C(F)(F)F)ns1**

conformer	shape	relative energy (eV)
1	C2-S3-C4-N5 -180°; N5-C6-N7-N8 174°; C6-N7-N8-H18 -46°; C6-N7-C9-C10 -153°; N7-C9-C11-F12 73°	0.000
2	C2-S3-C4-N5 -180°; N5-C6-N7-N8 -13°; C6-N7-N8-H18 64°; C6-N7-C9-C10 -146°; N7-C9-C11-F12 -166°	0.052
3	C2-S3-C4-N5 -3°; N5-C6-N7-N8 174°; C6-N7-N8-H18 -46°; C6-N7-C9-C10 -152°; N7-C9-C11-F12 75°	0.112
4	C2-S3-C4-N5 3°; N5-C6-N7-N8 175°; C6-N7-N8-H18 -47°; C6-N7-C9-C10 -153°; N7-C9-C11-F12 -168°	0.112
5	C2-S3-C4-N5 -3°; N5-C6-N7-N8 -14°; C6-N7-N8-H18 64°; C6-N7-C9-C10 -147°; N7-C9-C11-F12 -45°	0.168

**C=CCCO/C=C\c1ccc(N)cc1**

conformer	shape	relative energy (eV)
1	C1-C2-C3-C4 120°; C2-C3-C4-O5 63°; C3-C4-O5-C6 -176°; C4-O5-C6-C7 -178°; C6-C7-C8-C9 179°	0.000
2	C1-C2-C3-C4 -120°; C2-C3-C4-O5 63°; C3-C4-O5-C6 177°; C4-O5-C6-C7 172°; C6-C7-C8-C9 -5°	0.002
3	C1-C2-C3-C4 116°; C2-C3-C4-O5 176°; C3-C4-O5-C6 177°; C4-O5-C6-C7 174°; C6-C7-C8-C9 -178°	0.009
4	C1-C2-C3-C4 -115°; C2-C3-C4-O5 -175°; C3-C4-O5-C6 -174°; C4-O5-C6-C7 -169°; C6-C7-C8-C9 -2°	0.010
5	C1-C2-C3-C4 -1°; C2-C3-C4-O5 178°; C3-C4-O5-C6 76°; C4-O5-C6-C7 -168°; C6-C7-C8-C9 -5°	0.039